## Calculated enthalpies of isomers (isolated molecules, 298.15 K, machine-learned potential, ±0.2 kcal/mol)

### C11H10ClF

isomer	ΔH relative to the lowest isomer listed (kcal/mol)
F[C@@H]1C[C@@H]1/C=C/c1ccc(Cl)cc1	0.0
F[C@@H]1C[C@H]1/C=C/c1ccc(Cl)cc1	0.2
F[C@@H]1C[C@H]1/C=C\c1ccc(Cl)cc1	1.2
F[C@@H]1C[C@@H]1/C=C\c1ccc(Cl)cc1	1.6

### C9H9ClO

isomer	ΔH relative to the lowest isomer listed (kcal/mol)
C#CCC(=O)/C(=C/C=C)CCl	0.0
C#CCC(=O)/C(=C\C=C)CCl	1.4

### C7H9NO3

isomer	ΔH relative to the lowest isomer listed (kcal/mol)
C#CCCC(=O)O/N=C/CO	0.0
C#CCCC(=O)O/N=C\CO	1.3

### C15H29N3O2S

isomer	ΔH relative to the lowest isomer listed (kcal/mol)
CS[C@@]1([C@@H](N)C#N)CCC[C@H](C(C)(C)CNO)C[C@@H]1CO	0.0
CS[C@@]1([C@@H](N)C#N)CCC[C@H](C(C)(C)CNO)C[C@H]1CO	2.4
CS[C@@]1([C@@H](N)C#N)CCC[C@@H](C(C)(C)CNO)C[C@H]1CO	2.7
CS[C@@]1([C@H](N)C#N)CCC[C@@H](C(C)(C)CNO)C[C@H]1CO	4.3